# Conformers (calculated, isolated molecules, atoms numbered as in the SMILES, hydrogens last, from a machine-learned potential, ±0.1 kcal/mol)

## OCC[C@H]1CN[C@@]2(C[C@H](CC3CCC3)Oc3nnno3)NCC[C@H]12

{"conformer": "1", "shape": "H25-O1-C2-C3 -178°; O1-C2-C3-C4 -59°; C2-C3-C4-C5 -180°; N6-C7-C8-C9 61°; C7-C8-C9-C10 -174°", "delta_e_kcal_per_mol": 0.00}
{"conformer": "2", "shape": "H25-O1-C2-C3 -178°; O1-C2-C3-C4 -61°; C2-C3-C4-C5 77°; N6-C7-C8-C9 59°; C7-C8-C9-C10 -171°", "delta_e_kcal_per_mol": 2.12}
{"conformer": "3", "shape": "H25-O1-C2-C3 -179°; O1-C2-C3-C4 -178°; C2-C3-C4-C5 178°; N6-C7-C8-C9 67°; C7-C8-C9-C10 -161°", "delta_e_kcal_per_mol": 3.08}
{"conformer": "4", "shape": "H25-O1-C2-C3 180°; O1-C2-C3-C4 -178°; C2-C3-C4-C5 177°; N6-C7-C8-C9 52°; C7-C8-C9-C10 49°", "delta_e_kcal_per_mol": 3.19}

## Nc1cccc(OCc2nnns2)c1O

{"conformer": "1", "shape": "H16-N1-C2-C3 29°; C5-C6-O7-C8 2°; C6-O7-C8-C9 72°; O7-C8-C9-N10 -153°; C6-C14-O15-H23 -2°", "delta_e_kcal_per_mol": 0.00}
{"conformer": "2", "shape": "H16-N1-C2-C3 162°; C5-C6-O7-C8 -50°; C6-O7-C8-C9 -67°; O7-C8-C9-N10 -124°; C6-C14-O15-H23 1°", "delta_e_kcal_per_mol": 0.47}
{"conformer": "3", "shape": "H16-N1-C2-C3 -30°; C5-C6-O7-C8 0°; C6-O7-C8-C9 -178°; O7-C8-C9-N10 -165°; C6-C14-O15-H23 3°", "delta_e_kcal_per_mol": 0.48}

## C1C[C@H]2CNCC[C@@H]3CCSCC[C@]32C1

{"conformer": "1", "shape": "differs in other angles", "delta_e_kcal_per_mol": 0.00}
{"conformer": "2", "shape": "differs in other angles", "delta_e_kcal_per_mol": 1.22}
{"conformer": "3", "shape": "differs in other angles", "delta_e_kcal_per_mol": 3.47}

## C=C/C=C(\CCO)C(=O)c1ccc(C)cc1

{"conformer": "1", "shape": "C1-C2-C3-C4 179°; C3-C4-C5-C6 -83°; C4-C5-C6-O7 -74°; C5-C6-O7-H25 23°; C3-C4-C8-O9 144°; hydrogen bond O7-H···O9 1.88 Å", "delta_e_kcal_per_mol": 0.00}
{"conformer": "2", "shape": "C1-C2-C3-C4 178°; C3-C4-C5-C6 -81°; C4-C5-C6-O7 -180°; C5-C6-O7-H25 71°; C3-C4-C8-O9 150°", "delta_e_kcal_per_mol": 1.62}
{"conformer": "3", "shape": "C1-C2-C3-C4 -176°; C3-C4-C5-C6 -106°; C4-C5-C6-O7 65°; C5-C6-O7-H25 -179°; C3-C4-C8-O9 -153°", "delta_e_kcal_per_mol": 1.70}
{"conformer": "4", "shape": "C1-C2-C3-C4 179°; C3-C4-C5-C6 106°; C4-C5-C6-O7 177°; C5-C6-O7-H25 -65°; C3-C4-C8-O9 152°", "delta_e_kcal_per_mol": 2.07}
{"conformer": "5", "shape": "C1-C2-C3-C4 -179°; C3-C4-C5-C6 -107°; C4-C5-C6-O7 180°; C5-C6-O7-H25 174°; C3-C4-C8-O9 -154°", "delta_e_kcal_per_mol": 2.71}